Enthalpies of isomers of C6H12ClOP (calculated, isolated molecules, 298.15 K, from a machine-learned potential, ±0.8 kJ/mol):

| isomer | relative enthalpy (kJ/mol) |
| --- | --- |
| CO[C@]1(P(C)C)C[C@@H]1Cl | 1 |
| CO[C@]1(P(C)C)C[C@H]1Cl | 0 |